Reaction enthalpies from bond strengths (calculated, isolated molecules, 298.15 K, bond dissociation enthalpies in kcal/mol, machine-learned potential, ±0.6 kcal/mol)

O=NOCc1ccc([N+](=O)[O-])cc1 + CCl (chloromethane) → C (methane) + O=NOCc1ccc([N+](=O)[O-])cc1Cl: ΔH -4.7 kcal/mol
  broken: H-C in O=NOCc1ccc([N+](=O)[O-])cc1 113.9, C-Cl in CCl (chloromethane) 83.6
  formed: H-C in C (methane) 104.7, C-Cl in O=NOCc1ccc([N+](=O)[O-])cc1Cl 97.5

O=NOCc1ccco1 + CCl (chloromethane) → CCON=O + Clc1ccco1 (2-chlorofuran): ΔH 2.0 kcal/mol
  broken: C-C in O=NOCc1ccco1 108.1, C-Cl in CCl (chloromethane) 83.6
  formed: C-C in CCON=O 88.6, C-Cl in Clc1ccco1 (2-chlorofuran) 101.1